# Bond dissociation enthalpy by substituent, computed (isolated molecules, 298.15 K, ±3 kJ/mol)

| substituent | molecule | product | bond dissociation enthalpy (kJ/mol) |
| --- | --- | --- | --- |
| vinyl | C=CC(CC(=O)OC)OC(C)=O | C=C[CH]OC(C)=O + [CH2]C(=O)OC | 296 |
| isopropenyl | C=C(C)C(CC(=O)OC)OC(C)=O | C=C(C)[CH]OC(C)=O + [CH2]C(=O)OC | 301 |
| carboxy | COC(=O)CC(OC(C)=O)C(=O)O | [CH2]C(=O)OC + CC(=O)O[CH]C(=O)O | 330 |
| 2-oxopropyl | COC(=O)CC(CC(C)=O)OC(C)=O | [CH2]C(=O)OC + CC(=O)C[CH]OC(C)=O | 362 |
| cyanomethyl | COC(=O)CC(CC#N)OC(C)=O | [CH2]C(=O)OC + CC(=O)O[CH]CC#N | 368 |

| substituent | molecule | product | bond dissociation enthalpy (kJ/mol) |
| --- | --- | --- | --- |
| ethynyl | C#CC(N)C(=O)OCCc1ccccc1 | C#CC(N)C(=O)O[CH]Cc1ccccc1 + [H] | 415 |
| bromo | NC(Br)C(=O)OCCc1ccccc1 | NC(Br)C(=O)O[CH]Cc1ccccc1 + [H] | 415 |
| trifluoromethyl | NC(C(=O)OCCc1ccccc1)C(F)(F)F | NC(C(=O)O[CH]Cc1ccccc1)C(F)(F)F + [H] | 416 |
| vinyl | C=CC(N)C(=O)OCCc1ccccc1 | C=CC(N)C(=O)O[CH]Cc1ccccc1 + [H] | 417 |
| formyl | NC(C=O)C(=O)OCCc1ccccc1 | NC(C=O)C(=O)O[CH]Cc1ccccc1 + [H] | 423 |